Computed bond lengths and angles (gas phase, atoms numbered as in the SMILES, hydrogens last)

**N#CC[C@H]1C(=O)NC(=O)[C@H]1O**

| bond | length (Å) |
| --- | --- |
| N1#C2 | 1.156 |
| C2-C3 | 1.463 |
| C3-C4 | 1.534 |
| C4-C5 | 1.526 |
| C5=O6 | 1.202 |
| C5-N7 | 1.387 |
| N7-C8 | 1.379 |
| C8=O9 | 1.202 |
| C8-C10 | 1.523 |
| C10-O11 | 1.398 |
| C10-C4 | 1.532 |
| C3-H12 | 1.089 |
| C3-H13 | 1.087 |
| C4-H14 | 1.087 |
| N7-H15 | 1.008 |
| C10-H16 | 1.096 |
| O11-H17 | 0.964 |

| angle | value (degrees) |
| --- | --- |
| N1-C2-C3 | 177.1 |
| C2-C3-C4 | 112.0 |
| C3-C4-C5 | 109.6 |
| C3-C4-C10 | 113.5 |
| C5-C4-C10 | 103.6 |
| C4-C5-O6 | 126.9 |
| C4-C5-N7 | 107.5 |
| O6-C5-N7 | 125.5 |
| C5-N7-C8 | 113.6 |
| N7-C8-O9 | 127.4 |
| N7-C8-C10 | 106.9 |
| O9-C8-C10 | 125.6 |
| C8-C10-O11 | 112.2 |
| C8-C10-C4 | 103.9 |

**N#CC[C@H]1C(=O)NC(=O)[C@@H]1O**

| bond | length (Å) |
| --- | --- |
| N1#C2 | 1.156 |
| C2-C3 | 1.463 |
| C3-C4 | 1.525 |
| C4-C5 | 1.525 |
| C5=O6 | 1.201 |
| C5-N7 | 1.387 |
| N7-C8 | 1.380 |
| C8=O9 | 1.203 |
| C8-C10 | 1.523 |
| C10-O11 | 1.400 |
| C10-C4 | 1.522 |
| C3-H12 | 1.089 |
| C3-H13 | 1.089 |
| C4-H14 | 1.092 |
| N7-H15 | 1.008 |
| C10-H16 | 1.097 |
| O11-H17 | 0.963 |

| angle | value (degrees) |
| --- | --- |
| N1-C2-C3 | 177.1 |
| C2-C3-C4 | 111.4 |
| C3-C4-C5 | 112.2 |
| C3-C4-C10 | 117.2 |
| C5-C4-C10 | 104.0 |
| C4-C5-O6 | 127.1 |
| C4-C5-N7 | 107.2 |
| O6-C5-N7 | 125.7 |
| C5-N7-C8 | 113.5 |
| N7-C8-O9 | 127.0 |
| N7-C8-C10 | 107.1 |
| O9-C8-C10 | 125.8 |
| C8-C10-O11 | 112.1 |
| C8-C10-C4 | 103.9 |

**N#CC[C@H]1C(=O)NC(=O)[C@H]1S**

| bond | length (Å) |
| --- | --- |
| N1#C2 | 1.156 |
| C2-C3 | 1.462 |
| C3-C4 | 1.524 |
| C4-C5 | 1.523 |
| C5=O6 | 1.202 |
| C5-N7 | 1.381 |
| N7-C8 | 1.385 |
| C8=O9 | 1.202 |
| C8-C10 | 1.523 |
| C10-S11 | 1.822 |
| C10-C4 | 1.534 |
| C3-H12 | 1.090 |
| C3-H13 | 1.089 |
| C4-H14 | 1.093 |
| N7-H15 | 1.008 |
| C10-H16 | 1.086 |
| S11-H17 | 1.338 |

| angle | value (degrees) |
| --- | --- |
| N1-C2-C3 | 178.0 |
| C2-C3-C4 | 111.2 |
| C3-C4-C5 | 111.6 |
| C3-C4-C10 | 119.0 |
| C5-C4-C10 | 104.0 |
| C4-C5-O6 | 127.1 |
| C4-C5-N7 | 106.7 |
| O6-C5-N7 | 126.1 |
| C5-N7-C8 | 114.2 |
| N7-C8-O9 | 125.7 |
| N7-C8-C10 | 107.1 |
| O9-C8-C10 | 127.1 |
| C8-C10-S11 | 107.1 |
| C8-C10-C4 | 103.8 |

**N#CC[C@H]1C(=O)NC(=O)[C@@H]1S**

| bond | length (Å) |
| --- | --- |
| N1#C2 | 1.156 |
| C2-C3 | 1.463 |
| C3-C4 | 1.527 |
| C4-C5 | 1.525 |
| C5=O6 | 1.202 |
| C5-N7 | 1.380 |
| N7-C8 | 1.384 |
| C8=O9 | 1.201 |
| C8-C10 | 1.523 |
| C10-S11 | 1.806 |
| C10-C4 | 1.530 |
| C3-H12 | 1.089 |
| C3-H13 | 1.089 |
| C4-H14 | 1.092 |
| N7-H15 | 1.008 |
| C10-H16 | 1.091 |
| S11-H17 | 1.339 |

| angle | value (degrees) |
| --- | --- |
| N1-C2-C3 | 176.9 |
| C2-C3-C4 | 111.3 |
| C3-C4-C5 | 111.6 |
| C3-C4-C10 | 116.4 |
| C5-C4-C10 | 104.4 |
| C4-C5-O6 | 126.6 |
| C4-C5-N7 | 107.3 |
| O6-C5-N7 | 126.1 |
| C5-N7-C8 | 114.5 |
| N7-C8-O9 | 125.8 |
| N7-C8-C10 | 107.1 |
| O9-C8-C10 | 127.1 |
| C8-C10-S11 | 112.2 |
| C8-C10-C4 | 104.8 |

**N#CC[C@H]1C(=O)NC(=O)[C@H]1[N+](=O)[O-]**

| bond | length (Å) |
| --- | --- |
| N1#C2 | 1.156 |
| C2-C3 | 1.462 |
| C3-C4 | 1.525 |
| C4-C5 | 1.523 |
| C5=O6 | 1.199 |
| C5-N7 | 1.386 |
| N7-C8 | 1.378 |
| C8=O9 | 1.198 |
| C8-C10 | 1.538 |
| C10-N11 | 1.501 |
| N11=O12 | 1.225 |
| N11-O13 | 1.213 |
| C10-C4 | 1.529 |
| C3-H14 | 1.089 |
| C3-H15 | 1.089 |
| C4-H16 | 1.093 |
| N7-H17 | 1.008 |
| C10-H18 | 1.083 |

| angle | value (degrees) |
| --- | --- |
| N1-C2-C3 | 177.4 |
| C2-C3-C4 | 110.8 |
| C3-C4-C5 | 112.5 |
| C3-C4-C10 | 118.8 |
| C5-C4-C10 | 104.0 |
| C4-C5-O6 | 127.0 |
| C4-C5-N7 | 106.7 |
| O6-C5-N7 | 126.2 |
| C5-N7-C8 | 114.5 |
| N7-C8-O9 | 127.0 |
| N7-C8-C10 | 106.7 |
| O9-C8-C10 | 126.3 |
| C8-C10-N11 | 106.3 |
| C8-C10-C4 | 104.1 |

**N#CC[C@H]1C(=O)NC(=O)[C@@H]1[N+](=O)[O-]**

| bond | length (Å) |
| --- | --- |
| N1#C2 | 1.156 |
| C2-C3 | 1.463 |
| C3-C4 | 1.527 |
| C4-C5 | 1.525 |
| C5=O6 | 1.200 |
| C5-N7 | 1.383 |
| N7-C8 | 1.380 |
| C8=O9 | 1.196 |
| C8-C10 | 1.534 |
| C10-N11 | 1.495 |
| N11=O12 | 1.216 |
| N11-O13 | 1.222 |
| C10-C4 | 1.523 |
| C3-H14 | 1.089 |
| C3-H15 | 1.089 |
| C4-H16 | 1.091 |
| N7-H17 | 1.008 |
| C10-H18 | 1.088 |

| angle | value (degrees) |
| --- | --- |
| N1-C2-C3 | 176.0 |
| C2-C3-C4 | 110.9 |
| C3-C4-C5 | 111.7 |
| C3-C4-C10 | 116.5 |
| C5-C4-C10 | 103.9 |
| C4-C5-O6 | 126.4 |
| C4-C5-N7 | 107.4 |
| O6-C5-N7 | 126.2 |
| C5-N7-C8 | 114.7 |
| N7-C8-O9 | 127.1 |
| N7-C8-C10 | 106.2 |
| O9-C8-C10 | 126.7 |
| C8-C10-N11 | 108.8 |
| C8-C10-C4 | 105.1 |